Enthalpies of homolysis (computed, gas phase, 298.15 K, ±0.5 kcal/mol)

CSN1CCC(C)CC1:

bond: radicals formed | enthalpy of homolysis (kcal/mol)
- C-S: methyl radical, [CH3] + CC1CCN([S])CC1 | 57.7
- N-S: C[S] + CC1CC[N]CC1 | 62.4
- C-C: CSN1CC[CH]CC1 + methyl radical, [CH3] | 89.7
- C-H: CSN1[CH]CC(C)CC1 + hydrogen atom, [H] | 92.8
- C-H: [CH2]SN1CCC(C)CC1 + hydrogen atom, [H] | 94.0
- C-H: CSN1CC[C](C)CC1 + hydrogen atom, [H] | 97.5
- C-H: CSN1C[CH]C(C)CC1 + hydrogen atom, [H] | 100.7
- C-H: [CH2]C1CCN(SC)CC1 + hydrogen atom, [H] | 101.9

CSN1CCC(S)CC1:

- C-S: methyl radical, [CH3] + [S]N1CCC(S)CC1 | 58.1
- N-S: C[S] + SC1CC[N]CC1 | 62.5
- C-S: CSN1CC[CH]CC1 + sulfanyl radical, [SH] | 75.1
- S-H: CSN1CCC([S])CC1 + hydrogen atom, [H] | 87.8
- C-H: CSN1[CH]CC(S)CC1 + hydrogen atom, [H] | 92.8
- C-H: CSN1CC[C](S)CC1 + hydrogen atom, [H] | 93.5
- C-H: [CH2]SN1CCC(S)CC1 + hydrogen atom, [H] | 94.1
- C-H: CSN1C[CH]C(S)CC1 + hydrogen atom, [H] | 101.1